## Bonds broken and formed (calculated, gas phase, 298.15 K, bond dissociation enthalpies in kcal/mol, ±0.5 kcal/mol)

vinylcyclohexane, C=CC1CCCCC1 + hydrogen peroxide, OO → C=CC1CCCCC1O + water, O
Broken: C-H in vinylcyclohexane, C=CC1CCCCC1 99.4, O-O in hydrogen peroxide, OO 50.1
Formed: C-O in C=CC1CCCCC1O 97.6, H-O in water, O 118.6
ΔH = 149.5 - 216.2 = -66.7 kcal/mol